# Reaction thermochemistry, calculated (gas phase, 298.15 K, ±3 kJ/mol)

reaction: ΔH (kJ/mol) | Gibbs energy of reaction (kJ/mol)
CCc1cccc(OCCN)c1 + chlorine, ClCl ⇌ CCc1ccc(Cl)c(OCCN)c1 + hydrogen chloride, Cl: -117 | -115
CCc1cccc(OCCN)c1 + chlorine, ClCl ⇌ CCc1cccc(OC(Cl)CN)c1 + hydrogen chloride, Cl: -138 | -134
CCc1cccc(OCCN)c1 + methane, C ⇌ CCOc1cccc(CC)c1 + methylamine, CN: 20 | 12
CCc1cccc(OCCN)c1 + chlorine, ClCl ⇌ CCc1cc(Cl)cc(OCCN)c1 + hydrogen chloride, Cl: -125 | -123